Computed proton affinities of CN(C)c1cc(O)n[nH]1 (gas phase, 298.15 K, machine-learned potential, ±0.5 kcal/mol)

ion formed: atom, proton affinity (kcal/mol)
CN(C)c1cc(O)[nH+][nH]1: N, 228.9
C[NH+](C)c1cc(O)n[nH]1: N, 211.7
CN(C)c1cc([OH2+])n[nH]1: O, 182.4